**Bond dissociation enthalpies, calculated (gas phase, 298.15 K, from a machine-learned potential, ±0.018 eV)**

CC=CCCN:

| bond | radicals formed | bond dissociation enthalpy (eV) |
| --- | --- | --- |
| C-C | methyl radical, [CH3] + [CH]=CCCN | 4.404 |
| C-C | [CH]=CC + [CH2]CN | 4.407 |
| C-C | [CH2]C=CC + [CH2]N | 2.949 |
| C-N | [CH2]CC=CC + amino radical, [NH2] | 3.745 |
| C-H | [CH2]C=CCCN + hydrogen atom, [H] | 3.787 |
| C-H | C[C]=CCCN + hydrogen atom, [H] | 4.694 |
| C-H | CC=[C]CCN + hydrogen atom, [H] | 4.696 |
| C-H | CC=C[CH]CN + hydrogen atom, [H] | 3.753 |
| C-H | CC=CC[CH]N + hydrogen atom, [H] | 3.975 |
| N-H | CC=CCC[NH] + hydrogen atom, [H] | 4.346 |

CC=CCCl:

| bond | radicals formed | bond dissociation enthalpy (eV) |
| --- | --- | --- |
| C-C | methyl radical, [CH3] + [CH]=CCCl | 4.446 |
| C-C | [CH]=CC + [CH2]Cl | 4.323 |
| C-Cl | [CH2]C=CC + chlorine atom, [Cl] | 3.025 |
| C-H | [CH2]C=CCCl + hydrogen atom, [H] | 3.782 |
| C-H | C[C]=CCCl + hydrogen atom, [H] | 4.707 |
| C-H | CC=[C]CCl + hydrogen atom, [H] | 4.722 |
| C-H | CC=C[CH]Cl + hydrogen atom, [H] | 3.647 |

CC=CCOC(C)=O:

| bond | radicals formed | bond dissociation enthalpy (eV) |
| --- | --- | --- |
| C-C | methyl radical, [CH3] + [CH]=CCOC(C)=O | 4.431 |
| C-C | [CH]=CC + [CH2]OC(C)=O | 4.350 |
| C-O | [CH2]C=CC + CC([O])=O | 3.199 |
| C-O | CC=CC[O] + acetyl radical, C[C]=O | 4.341 |
| C-C | CC=CCO[C]=O + methyl radical, [CH3] | 4.058 |
| C-H | [CH2]C=CCOC(C)=O + hydrogen atom, [H] | 3.793 |
| C-H | C[C]=CCOC(C)=O + hydrogen atom, [H] | 4.698 |
| C-H | CC=[C]COC(C)=O + hydrogen atom, [H] | 4.779 |
| C-H | CC=C[CH]OC(C)=O + hydrogen atom, [H] | 3.628 |
| C-H | [CH2]C(=O)OCC=CC + hydrogen atom, [H] | 4.273 |

CC=CCS:

| bond | radicals formed | bond dissociation enthalpy (eV) |
| --- | --- | --- |
| C-C | methyl radical, [CH3] + [CH]=CCS | 4.424 |
| C-C | [CH]=CC + [CH2]S | 4.132 |
| C-S | [CH2]C=CC + sulfanyl radical, [SH] | 2.621 |
| C-H | [CH2]C=CCS + hydrogen atom, [H] | 3.775 |
| C-H | C[C]=CCS + hydrogen atom, [H] | 4.702 |
| C-H | CC=[C]CS + hydrogen atom, [H] | 4.704 |
| C-H | CC=C[CH]S + hydrogen atom, [H] | 3.574 |
| S-H | CC=CC[S] + hydrogen atom, [H] | 3.798 |

CC=CCSC:

| bond | radicals formed | bond dissociation enthalpy (eV) |
| --- | --- | --- |
| C-C | methyl radical, [CH3] + [CH]=CCSC | 4.420 |
| C-C | [CH]=CC + [CH2]SC | 4.092 |
| C-S | [CH2]C=CC + C[S] | 2.572 |
| C-S | CC=CC[S] + methyl radical, [CH3] | 3.239 |
| C-H | [CH2]C=CCSC + hydrogen atom, [H] | 3.775 |
| C-H | C[C]=CCSC + hydrogen atom, [H] | 4.702 |
| C-H | CC=[C]CSC + hydrogen atom, [H] | 4.765 |
| C-H | CC=C[CH]SC + hydrogen atom, [H] | 3.571 |
| C-H | [CH2]SCC=CC + hydrogen atom, [H] | 4.070 |

CC=CCl:

| bond | radicals formed | bond dissociation enthalpy (eV) |
| --- | --- | --- |
| C-C | methyl radical, [CH3] + [CH]=CCl | 4.474 |
| C-Cl | [CH]=CC + chlorine atom, [Cl] | 4.151 |
| C-H | [CH2]C=CCl + hydrogen atom, [H] | 3.745 |
| C-H | C[C]=CCl + hydrogen atom, [H] | 4.694 |
| C-H | CC=[C]Cl + hydrogen atom, [H] | 4.743 |

CC=CN(C)C:

| bond | radicals formed | bond dissociation enthalpy (eV) |
| --- | --- | --- |
| C-C | methyl radical, [CH3] + [CH]=CN(C)C | 4.396 |
| C-N | [CH]=CC + C[N]C | 4.102 |
| C-N | CC=C[N]C + methyl radical, [CH3] | 2.868 |
| C-H | [CH2]C=CN(C)C + hydrogen atom, [H] | 3.684 |
| C-H | C[C]=CN(C)C + hydrogen atom, [H] | 4.743 |
| C-H | CC=[C]N(C)C + hydrogen atom, [H] | 4.605 |
| C-H | [CH2]N(C)C=CC + hydrogen atom, [H] | 3.937 |